# Reaction enthalpies from bond strengths, computed (gas phase, 298.15 K, bond dissociation enthalpies in kJ/mol, ±1.9 kJ/mol)

NC(=O)CC(O)O + C (methane) → CC(O)(O)CC(N)=O + [H][H] (hydrogen): ΔH 28.5 kJ/mol
  broken: C-H in NC(=O)CC(O)O 394.2, C-H in C (methane) 438.0
  formed: C-C in CC(O)(O)CC(N)=O 368.3, H-H in [H][H] (hydrogen) 435.4